# Calculated geometry and vibrations (isolated molecules, Å, at the energy minimum)

## C#C[C@H]([C@H](CO)OCC)[C@@]1(C(N)=O)CC[C@](Cl)(OC)N1, C13H21ClN2O4

Vibrational wavenumbers, cm⁻¹: 27, 44, 69, 76, 88, 99, 100, 113, 128, 140, 144, 163, 181, 196, 208, 232, 249, 262, 285, 301, 313, 318, 323, 339, 362, 389, 405, 425, 468, 471, 507, 523, 564, 587, 592, 622, 638, 647, 661, 667, 694, 753, 768, 796, 825, 850, 876, 921, 935, 943, 982, 1004, 1040, 1045, 1054, 1080, 1091, 1098, 1118, 1136, 1151, 1158, 1171, 1179, 1190, 1198, 1214, 1230, 1253, 1265, 1284, 1296, 1317, 1326, 1349, 1354, 1374, 1380, 1392, 1402, 1406, 1442, 1449, 1475, 1488, 1492, 1497, 1503, 1505, 1508, 1515, 1522, 1523, 1583, 1747, 2173, 3006, 3011, 3033, 3040, 3050, 3051, 3072, 3078, 3083, 3107, 3129, 3129, 3141, 3142, 3158, 3162, 3460, 3505, 3590, 3738, 3779
Zero-point energy: 895.5 kJ/mol
Entropy at 298.15 K (vibrations below 60 cm^-1 counted as 60): 636.2 J/(mol K)
Rotational constants (GHz): 0.470, 0.253, 0.234

41
C13H21ClN2O4
H -3.6845 -1.6395 -0.8867
C 2.1305 2.6180 -0.3259
H 3.1484 2.6045 -0.7283
H 2.2013 -1.8398 -0.6065
O 1.8876 -1.0965 1.2564
C 2.4186 -0.9310 -0.0504
H -1.8136 -0.8468 -2.2226
H 0.9733 3.6329 1.1564
O -0.9038 2.4891 -0.6331
H 0.7850 -2.7387 -3.8098
O -2.4646 -2.2017 1.5937
H 1.9374 -0.2258 1.6667
H 3.5019 -0.8057 0.0086
H -0.7460 -2.1208 2.7607
C -1.5407 -2.8147 2.4819
N -0.8159 -0.9499 0.4839
H 0.0744 -1.3335 0.7743
H -1.3436 0.6458 1.8747
N -1.3305 1.5078 1.3601
H 0.3136 1.0383 -2.0411
C -0.7965 0.0787 -0.5486
H -3.4635 -0.3366 0.2966
C -0.9838 1.4869 0.0599
Cl -1.5317 -3.3539 -0.5865
C 0.4619 0.1299 -1.4512
H 2.2462 4.6161 0.4285
H -1.1069 -3.7051 2.0276
C -2.0754 -0.2175 -1.3739
H 1.4318 2.8546 -1.1295
H 2.5409 0.5411 -1.5645
C 1.8421 0.2927 -0.7578
H -2.1096 -3.0898 3.3632
C -1.9414 -1.7947 0.3909
C 0.6945 -1.9149 -3.1459
H 2.6680 3.3723 1.6130
H -2.5306 0.6984 -1.7410
O 1.8321 1.3276 0.2043
C -2.9547 -0.9973 -0.4059
H -1.5086 2.3910 1.7997
C 0.5584 -0.9915 -2.3834
C 1.9979 3.6201 0.7915

## CC(C)c1ccc2cncc(N)c2c1NO, C12H15N3O

Vibrational wavenumbers, cm⁻¹: 40, 74, 87, 147, 168, 188, 205, 244, 250, 276, 297, 323, 344, 394, 404, 424, 442, 482, 502, 527, 561, 564, 585, 608, 639, 661, 695, 720, 796, 820, 824, 839, 853, 882, 894, 936, 939, 940, 980, 980, 1027, 1072, 1093, 1117, 1147, 1159, 1186, 1196, 1212, 1259, 1275, 1321, 1332, 1358, 1381, 1386, 1405, 1417, 1424, 1430, 1445, 1492, 1497, 1504, 1514, 1520, 1528, 1544, 1614, 1622, 1635, 1668, 3026, 3028, 3039, 3104, 3109, 3114, 3123, 3151, 3157, 3182, 3209, 3508, 3574, 3620, 3632
Zero-point energy: 681.2 kJ/mol
Entropy at 298.15 K (vibrations below 60 cm^-1 counted as 60): 487.8 J/(mol K)
Rotational constants (GHz): 0.912, 0.419, 0.311

31
C12H15N3O
O -0.9742 0.2447 2.5912
C 2.1442 0.2216 -0.3670
H -3.8239 -0.6444 -1.5446
C -2.5313 1.7421 -1.7945
H -2.3229 -0.9459 -2.4262
C -2.1449 0.5705 -0.8967
H -1.9414 -0.6437 1.1694
C 0.2462 0.8701 -1.7074
C -0.1298 -0.1534 0.4438
C 3.2911 -0.9198 1.8066
C -2.7420 -0.7294 -1.4428
C 1.2807 -0.2884 0.6319
H -2.2498 1.5632 -2.8322
H 2.2732 1.1530 -2.3056
H 4.1989 0.5542 -0.9430
C -0.6480 0.4284 -0.7013
C 1.9130 -0.9134 1.7499
C 3.5448 0.1473 -0.1802
H -3.6119 1.8771 -1.7711
H 0.3717 -1.9896 2.4891
H -0.2816 -0.1449 3.1492
H -2.0636 2.6689 -1.4656
H -2.5219 -1.5813 -0.7987
N -0.9776 -0.6632 1.4674
N 4.1116 -0.3907 0.8726
N 1.1813 -1.4768 2.8118
H 1.7645 -2.0425 3.4092
H 3.7807 -1.3845 2.6551
H -2.5872 0.7745 0.0823
H -0.1500 1.3095 -2.6109
C 1.6001 0.7870 -1.5418

## O=C(O)[C@H]1C[C@H](C2CC2)OC1=O, C8H10O4

Vibrational wavenumbers, cm⁻¹: 58, 65, 70, 106, 182, 231, 267, 294, 358, 420, 442, 492, 587, 628, 680, 732, 766, 778, 796, 836, 839, 858, 936, 953, 990, 997, 1026, 1044, 1060, 1082, 1092, 1130, 1166, 1201, 1216, 1230, 1238, 1252, 1287, 1299, 1319, 1353, 1388, 1450, 1455, 1478, 1505, 1522, 1799, 1844, 3044, 3087, 3099, 3148, 3151, 3153, 3156, 3237, 3250, 3519
Zero-point energy: 464.4 kJ/mol
Entropy at 298.15 K (vibrations below 60 cm^-1 counted as 60): 431.2 J/(mol K)
Rotational constants (GHz): 2.043, 0.567, 0.471

22
C8H10O4
O -0.8416 -0.9627 0.8678
H 1.9343 -0.2073 0.4957
C 2.3266 -2.0275 -0.4869
H -2.0505 2.6560 1.5939
H -1.0199 3.4161 -0.5775
C -0.8066 1.3768 0.2770
C 1.3352 -0.9839 0.0100
C 0.3659 -1.4896 1.0611
H 0.1913 -1.1713 -1.7918
O 2.7418 -2.9109 0.4204
H -1.9574 2.1331 -1.4632
C 0.4206 -0.4036 -1.0554
C -1.4792 2.4411 -0.5447
H 0.0963 1.6627 0.8025
O 0.6173 -2.2600 1.9547
H -2.9764 1.3697 0.6991
H 0.8438 0.4514 -1.5735
O 2.7348 -2.0177 -1.6142
H -1.7461 -0.2012 -0.7951
C -0.8220 -0.0220 -0.2485
H 2.1835 -2.8357 1.2192
C -2.0916 1.9866 0.7495

## O=C(O)[C@H]1C[C@@H](C2CC2)OC1=O, C8H10O4

Vibrational wavenumbers, cm⁻¹: 57, 64, 73, 119, 180, 222, 263, 302, 366, 411, 446, 466, 604, 628, 649, 686, 758, 784, 795, 840, 843, 871, 929, 945, 985, 1003, 1036, 1058, 1066, 1083, 1120, 1133, 1177, 1202, 1222, 1231, 1236, 1239, 1276, 1305, 1332, 1365, 1376, 1450, 1463, 1478, 1502, 1523, 1799, 1844, 3038, 3040, 3080, 3149, 3152, 3155, 3172, 3238, 3251, 3520
Zero-point energy: 464.1 kJ/mol
Entropy at 298.15 K (vibrations below 60 cm^-1 counted as 60): 431.0 J/(mol K)
Rotational constants (GHz): 2.068, 0.546, 0.450

22
C8H10O4
C -0.4675 0.2343 0.9155
C -2.1585 -0.2490 -2.0456
H -1.3835 -0.1289 1.3702
O 1.2716 -0.3918 -0.5577
C 1.8437 -0.2356 0.6352
H -2.8633 0.4892 -2.3934
H -0.4603 -1.4872 -0.4112
C 0.7839 -0.0926 1.7111
H -0.5531 1.3136 0.7928
H -0.5738 -1.5476 -2.9039
C -0.9496 -0.5354 -2.8877
H -0.8337 0.0087 -3.8113
C -0.8013 0.2330 -1.6086
H -0.6049 1.2938 -1.6860
H 2.9487 0.4839 2.4813
O 0.2847 1.5380 3.3707
C -0.1835 -0.4296 -0.4283
H -2.5952 -1.0713 -1.4978
O 2.4203 0.9647 3.1484
H 0.7050 -1.0729 2.1924
O 3.0387 -0.2140 0.7992
C 1.1317 0.8967 2.8147

## CP(C)c1cc(=O)cco1, C7H9O2P

Vibrational wavenumbers, cm⁻¹: 35, 100, 155, 156, 192, 202, 238, 246, 302, 410, 410, 478, 508, 588, 688, 708, 725, 734, 833, 840, 870, 887, 905, 914, 943, 969, 975, 1054, 1085, 1242, 1260, 1316, 1330, 1369, 1437, 1465, 1472, 1477, 1485, 1611, 1659, 1726, 3037, 3039, 3128, 3128, 3135, 3135, 3216, 3217, 3234
Zero-point energy: 384.4 kJ/mol
Entropy at 298.15 K (vibrations below 60 cm^-1 counted as 60): 418.6 J/(mol K)
Rotational constants (GHz): 2.401, 0.705, 0.635

19
C7H9O2P
P -0.5397 1.2102 1.2291
O 0.0421 -0.9465 -0.3091
H 1.2586 0.3377 2.6112
O 2.0200 1.0473 -3.2548
H -2.7522 0.7334 2.0588
C 0.5627 -1.5987 -1.3744
C 1.2237 -1.0014 -2.3761
H 0.3754 -2.6594 -1.3105
C -2.2174 0.4665 1.1476
H -2.7621 0.8826 0.3017
C 0.1917 0.1374 2.5288
C 0.1955 0.4103 -0.2434
H 0.0346 -0.9204 2.3235
H 0.9404 2.1728 -1.1050
H -2.1809 -0.6180 1.0589
C 1.4267 0.4445 -2.3724
H -0.2746 0.3906 3.4805
C 0.8447 1.1014 -1.2011
H 1.6108 -1.5903 -3.1934

## C=C[C@H](OC/C=C\S(C)(=O)=O)OC(C)=O, C9H14O5S

Vibrational wavenumbers, cm⁻¹: 24, 50, 68, 74, 92, 97, 105, 118, 158, 189, 218, 227, 244, 269, 301, 336, 361, 379, 413, 452, 482, 520, 540, 567, 610, 621, 638, 687, 729, 739, 797, 926, 952, 958, 970, 983, 991, 1005, 1011, 1021, 1035, 1045, 1073, 1077, 1127, 1162, 1176, 1242, 1279, 1308, 1316, 1357, 1363, 1369, 1389, 1403, 1418, 1419, 1459, 1460, 1471, 1483, 1490, 1513, 1683, 1704, 1790, 3054, 3057, 3065, 3085, 3140, 3148, 3160, 3162, 3168, 3174, 3178, 3179, 3186, 3255
Zero-point energy: 601.4 kJ/mol
Entropy at 298.15 K (vibrations below 60 cm^-1 counted as 60): 545.7 J/(mol K)
Rotational constants (GHz): 0.932, 0.373, 0.310

29
C9H14O5S
H -0.5323 -2.9345 0.9928
H 2.4385 2.1198 2.1962
C -2.9606 0.1945 -1.4387
S -1.7885 -1.0145 -1.9571
O -2.4112 -1.8568 -2.9349
H 0.0428 -0.1844 1.4909
O 1.6188 -1.3947 0.9517
C 1.7985 0.1723 2.6708
O 1.4320 0.8170 0.3778
C -1.5876 -1.9849 -0.5029
H 2.8377 1.5174 3.8985
C 0.4215 1.6025 -0.0544
C 0.9563 -1.8896 -0.2099
C 2.3873 1.3337 2.9348
H -2.5310 -2.3923 -0.1609
H 0.2305 3.3323 -1.2650
H -3.1711 0.7881 -2.3264
H 1.5167 -2.7773 -0.4988
O -0.5654 -0.3352 -2.2844
C -0.4493 -2.2919 0.1217
H -2.5155 0.8075 -0.6589
H 1.0008 -1.1694 -1.0195
C 1.1292 -0.1618 1.3779
C 0.8593 2.4503 -1.2061
H 1.9065 2.7221 -1.1140
O -0.6859 1.5971 0.4232
H 0.7293 1.8572 -2.1106
H -3.8637 -0.3090 -1.1050
H 1.7565 -0.6157 3.4111